Electron affinities of radicals, computed (gas phase, 298.15 K, ±2 kJ/mol):

radical: anion | electron affinity (kJ/mol)
C=CO[C](C=C)C=O: C=CO[C-](C=C)C=O | 194.1
[NH]C(=O)c1nc(F)co1: [NH-]C(=O)c1nc(F)co1 | 330.9